## Geometry (calculated, isolated molecules, Å, at the energy minimum)

26
C9H16O
C 1.7419 0.5836 -2.5918
H 1.8814 -1.6401 0.0687
H -0.7720 2.7824 -0.4684
H 1.6308 1.4417 -1.9462
H 0.1467 1.9534 1.7078
H -0.7074 -1.1227 -1.4299
H -1.5172 3.6430 0.8812
H -0.9751 -2.5152 0.7138
C 0.8676 -1.9266 -0.2205
H 0.7473 -0.4303 2.1338
H -2.4016 2.3644 0.0513
H 2.3489 0.6841 -3.4794
C -1.4151 2.6709 0.4016
H -1.6944 -0.0526 0.3613
H -1.4771 1.5556 2.2483
H 0.9344 -2.8496 -0.7992
H -0.9078 -0.8799 2.5487
C 0.2969 -0.8147 -1.0964
H 1.2634 -1.4246 -2.9593
C -0.8419 1.6415 1.3640
C 1.1442 -0.5696 -2.3032
C -0.0017 -2.1176 1.0162
C -0.2024 -0.7815 1.7215
H 0.4447 -2.8479 1.6914
C -0.7116 0.2660 0.7444
O 0.1773 0.3866 -0.3598

Structure: C=C[C@H]1CCC[C@@H](CC)O1

24
C10H9F2N3
C 0.5222 0.0321 -0.7926
C 0.1321 -0.5198 1.9237
N 1.2988 2.1686 -3.7262
N 1.1589 1.7175 -2.3883
C 1.4050 -0.1168 1.4505
H -3.0331 -1.1543 0.8292
C -2.3266 -1.2950 2.8456
H 2.2069 -0.0311 2.1691
C 0.7852 0.3657 -2.2327
H 2.5624 0.4688 -0.2434
H -1.5347 -0.4581 -1.0661
N -0.0083 -0.7694 3.2565
F 1.7843 -0.4109 -2.7345
H 2.2195 1.8957 -4.0386
H -1.2857 -1.3285 4.7423
C -0.9380 -0.6441 1.0050
C 1.5958 0.1557 0.1235
H 0.5253 2.3235 -1.8893
C -0.7180 -0.3602 -0.3650
C -2.1961 -1.0479 1.5067
H 0.6185 1.7094 -4.3223
H -3.2689 -1.6037 3.2737
F -0.3097 0.0414 -3.0060
C -1.1956 -1.1387 3.6795

Structure: NNC(F)(F)c1ccc2ncccc2c1

30
C11H14N2O3
H 0.4919 -3.5501 1.7111
H -0.3406 1.7221 -0.4819
H -0.2439 -0.4589 -1.1433
C 0.1144 -2.0943 0.1776
H 0.2018 5.1019 -1.1951
C 0.2167 4.0550 -0.8814
C 0.0283 0.2138 0.8897
H 0.2156 -6.2578 -1.1241
O 0.1664 -4.3306 -0.5484
H -1.4358 4.1350 0.4953
H 0.0666 4.7493 1.1524
O -0.1826 -2.7486 -2.0989
H -0.0744 3.1703 -2.7135
H -0.9076 -5.2426 -2.0724
H 0.8362 -5.1157 -2.3499
C 0.0701 -5.2950 -1.6002
C -0.1134 2.6654 1.2822
O 0.0800 2.6678 2.4852
H -1.4568 3.5185 -1.9352
H 1.2587 3.7340 -0.8737
N -0.1520 1.5481 0.5021
H 0.3406 0.5528 2.9830
C -0.0515 -0.7474 -0.1180
N -0.5135 3.1761 -1.8032
H 0.6376 -1.8430 3.5044
C 0.4445 -1.5413 2.4846
C 0.3643 -2.5027 1.4873
C -0.3555 3.9650 0.5284
C 0.0144 -3.0585 -0.9486
C 0.2793 -0.1883 2.2046

Structure: COC(=O)c1cccc(NC(=O)CCN)c1

12
C3H5BrN2O
H 1.6550 -0.6210 0.1571
O 1.0567 -1.1309 0.7335
H -0.5520 -0.5558 -1.3406
H 0.9963 1.8001 -0.5997
C -0.1012 -0.4127 0.7249
C -1.2265 -1.2584 1.1226
N 0.9104 0.8851 -1.0207
C -0.3376 0.2483 -0.6364
N -2.1446 -1.9129 1.3768
Br -0.0324 1.0635 2.0818
H 0.9784 0.9866 -2.0218
H -1.2026 0.9081 -0.5775

Structure: N#C[C@](O)(Br)CN

42
C10H21N5O3S2Si
C -1.9807 -1.8709 -1.7173
H 1.0970 -2.4835 -1.3966
C -0.5225 -0.0376 0.3073
H -2.0424 -2.1700 -2.7652
C -0.4762 2.2299 1.4862
H 1.3393 3.3058 1.8097
C 0.9947 -1.5759 -1.9944
C -0.2220 4.0908 3.0876
C 0.1916 1.3190 0.4781
H -0.9328 4.9027 2.9594
H 1.1100 -1.2142 1.1097
H 4.2422 -2.0164 -1.7415
H -1.7332 1.3807 -2.2969
C 0.2754 3.5307 1.7454
H 0.2250 1.8692 -0.4642
S 2.4783 -0.6648 -1.8191
S -1.0962 2.6912 3.8623
H 0.9178 -1.8526 -3.0470
H -0.0046 1.4476 -2.6935
C -1.7794 -2.6949 1.8299
H -1.5073 2.4482 1.1806
H 4.1444 -1.1624 -3.1857
O 2.7418 -0.5253 -0.4161
H 0.1218 4.2445 0.9377
H -1.8718 -2.7766 -1.1223
O 2.4080 0.4920 -2.6593
Si -0.5887 -0.6519 -1.4873
H -1.5817 0.1121 0.5628
H -1.0900 0.4297 -3.6320
C -0.8728 0.7947 -2.6266
H 1.2304 1.1521 0.7677
N -0.0827 -3.3766 0.6713
H 0.6009 4.4260 3.7121
H -0.0218 -0.6191 2.3315
N 3.6365 -1.6442 -2.4582
H -2.9327 -1.4048 -1.4558
O -0.5241 1.5729 2.7592
H -2.4186 -2.0504 2.4058
N -2.0038 -3.9554 1.5283
N -0.9265 -4.3484 0.8059
N -0.6039 -2.3192 1.3145
C 0.0614 -1.0247 1.3260

Structure: C[Si](C)(CS(N)(=O)=O)[C@H](C[C@@H]1CCSO1)Cn1cnnn1

25
C8H16O
H 2.7100 0.0123 0.6356
H 1.9991 0.3207 3.1667
H -1.3662 1.1956 -0.8705
C 1.3936 0.7263 -0.9606
C -1.1657 0.1203 -0.9379
O 1.1065 0.0295 3.3654
H -2.2102 -0.2839 0.9246
H 1.0325 1.6990 -1.2973
H 2.4114 1.7580 0.7799
C 1.9833 0.8093 0.4632
H -0.4981 0.2456 -3.0012
H -3.2141 -0.4536 -0.5146
C 0.5940 0.4134 1.0186
H 0.4705 -1.1822 -0.4542
H 2.0111 0.2879 -1.7413
C 0.5680 -0.5452 2.1827
H 1.1162 -1.4557 1.9136
H -0.4516 -0.8346 2.4338
H -2.0197 -1.6912 -0.1244
C -2.2137 -0.6165 -0.1136
H -1.0361 -1.3601 -2.5056
C -1.2350 -0.2912 -2.4033
C 0.2286 -0.1148 -0.3911
H -2.2212 -0.0930 -2.8228
H 0.0068 1.3043 1.2545

Structure: CC(C)[C@H]1CC[C@@H]1CO